# Acidities of N#Cc1nc(CO)cs1, calculated (gas phase, 298.15 K, ±0.5 kcal/mol)

ion formed: atom; deprotonation enthalpy (kcal/mol)
N#Cc1nc(C[O-])cs1: O; 357.8